# Computed proton affinity by substituent (gas phase, 298.15 K, from a machine-learned potential, ±3 kJ/mol)

| substituent | molecule | product | proton affinity (kJ/mol) |
| --- | --- | --- | --- |
| acetoxy | CC(=O)OCC(=O)c1ccc(C(F)(F)F)cc1 | CC(=O)OCC(=[OH+])c1ccc(C(F)(F)F)cc1 | 853 |
| trifluoromethyl | O=C(CC(F)(F)F)c1ccc(C(F)(F)F)cc1 | [OH+]=C(CC(F)(F)F)c1ccc(C(F)(F)F)cc1 | 805 |
| acetyl | CC(=O)CC(=O)c1ccc(C(F)(F)F)cc1 | CC(=O)CC(=[OH+])c1ccc(C(F)(F)F)cc1 | 873 |
| carboxymethyl | O=C(O)CCC(=O)c1ccc(C(F)(F)F)cc1 | O=C(O)CCC(=[OH+])c1ccc(C(F)(F)F)cc1 | 854 |
| H | CC(=O)c1ccc(C(F)(F)F)cc1 | CC(=[OH+])c1ccc(C(F)(F)F)cc1 | 828 |
| difluoromethyl | O=C(CC(F)F)c1ccc(C(F)(F)F)cc1 | [OH+]=C(CC(F)F)c1ccc(C(F)(F)F)cc1 | 820 |
| 2-furyl | O=C(Cc1ccco1)c1ccc(C(F)(F)F)cc1 | [OH+]=C(Cc1ccco1)c1ccc(C(F)(F)F)cc1 | 858 |